Bonds broken and formed, calculated (gas phase, 298.15 K, bond dissociation enthalpies in kcal/mol, from a machine-learned potential, ±0.6 kcal/mol):

C=C(C)COC(=S)CNC(C)=O + N (ammonia) -> CC(=O)NN + C=C(C)COC(C)=S
Broken: N-C in C=C(C)COC(=S)CNC(C)=O 85.9, N-H in N (ammonia) 107.2
Formed: N-N in CC(=O)NN 76.7, C-H in C=C(C)COC(C)=S 91.7
ΔH = 193.1 - 168.4 = 24.7 kcal/mol

C=CCC(=S)OCc1ccco1 + F (hydrogen fluoride) -> FCc1ccco1 (2-fluoromethylfuran) + C=CCC(O)=S
Broken: C-O in C=CCC(=S)OCc1ccco1 47.9, F-H in F (hydrogen fluoride) 136.3
Formed: C-F in FCc1ccco1 (2-fluoromethylfuran) 93.9, O-H in C=CCC(O)=S 84.6
ΔH = 184.2 - 178.5 = 5.7 kcal/mol